Distorted molecules: calculated positions (Å), relaxed positions (Å), forces (kJ/mol/Å, ±0.9) and work on the way back, half of force times distance (kJ/mol); atoms in the order of the SMILES, hydrogens last

# COCCNC(=O)[C@H](N)C(C)=O

| atom | x (Å) | y (Å) | z (Å) | x0 (Å) | y0 (Å) | z0 (Å) | Fx (kJ/mol/Å) | Fy (kJ/mol/Å) | Fz (kJ/mol/Å) | work (kJ/mol) |
| --- | --- | --- | --- | --- | --- | --- | --- | --- | --- | --- |
| C1 | 0.089 | -3.147 | -2.296 | 0.120 | -3.160 | -2.364 | 203.9 | -87.0 | -343.9 | 15.4 |
| O2 | -0.349 | -1.816 | -2.298 | -0.400 | -1.856 | -2.249 | -217.4 | -89.0 | 259.3 | 13.7 |
| C3 | -1.407 | -1.797 | -1.202 | -1.374 | -1.770 | -1.231 | -81.7 | 204.8 | -473.6 | 8.3 |
| C4 | -1.849 | -0.363 | -1.115 | -1.771 | -0.320 | -1.097 | 319.7 | 179.4 | -93.3 | 15.5 |
| N5 | -0.623 | 0.569 | -0.692 | -0.650 | 0.489 | -0.689 | -714.3 | -283.3 | 158.3 | 21.2 |
| C6 | -0.631 | 1.173 | 0.464 | -0.617 | 1.143 | 0.480 | 12.2 | 21.6 | 159.3 | 1.0 |
| O7 | -1.589 | 1.104 | 1.258 | -1.528 | 1.166 | 1.297 | 130.4 | 48.0 | -50.9 | 4.5 |
| C8 | 0.761 | 1.935 | 0.720 | 0.705 | 1.894 | 0.739 | -280.6 | -182.7 | 215.5 | 13.6 |
| N9 | 1.560 | 1.847 | -0.390 | 1.599 | 1.860 | -0.402 | 137.8 | -113.8 | -98.4 | 2.5 |
| C10 | 1.340 | 1.354 | 2.025 | 1.380 | 1.283 | 1.978 | 302.2 | -228.3 | -103.5 | 16.6 |
| C11 | 0.669 | 1.513 | 3.355 | 0.714 | 1.471 | 3.306 | 88.9 | -235.2 | -79.1 | 8.9 |
| O12 | 2.395 | 0.675 | 1.901 | 2.432 | 0.695 | 1.848 | -217.3 | 160.2 | 25.7 | -3.1 |
| H13 | 0.656 | -3.517 | -1.447 | 0.612 | -3.470 | -1.438 | -39.9 | 35.6 | 65.8 | 2.0 |
| H14 | -0.672 | -3.909 | -2.626 | -0.669 | -3.880 | -2.600 | 34.7 | 84.1 | 54.6 | 2.0 |
| H15 | 0.884 | -3.144 | -3.134 | 0.848 | -3.150 | -3.170 | -109.9 | -28.3 | 104.0 | 0.2 |
| H16 | -2.287 | -2.418 | -1.508 | -2.248 | -2.381 | -1.489 | 87.6 | 22.2 | 24.9 | 2.4 |
| H17 | -0.967 | -2.086 | -0.349 | -0.964 | -2.136 | -0.283 | 141.1 | -130.4 | 298.6 | 13.3 |
| H18 | -2.505 | -0.197 | -0.335 | -2.546 | -0.209 | -0.342 | -176.5 | 27.3 | 115.2 | 3.1 |
| H19 | -2.145 | 0.030 | -2.113 | -2.156 | 0.037 | -2.053 | -16.0 | -39.1 | 85.0 | 2.5 |
| H20 | 0.013 | 0.507 | -1.332 | 0.175 | 0.569 | -1.266 | 507.5 | 28.6 | -367.8 | 29.9 |
| H21 | 0.433 | 2.887 | 0.935 | 0.401 | 2.910 | 1.001 | -64.2 | 232.2 | 47.8 | 5.3 |
| H22 | 2.418 | 1.437 | -0.089 | 2.459 | 1.400 | -0.121 | 76.7 | -71.3 | -0.8 | 2.9 |
| H23 | 1.805 | 2.718 | -0.751 | 1.824 | 2.790 | -0.718 | 18.5 | 154.7 | -66.5 | 4.6 |
| H24 | -0.337 | 1.153 | 3.163 | -0.338 | 1.207 | 3.234 | -39.8 | 51.7 | 49.7 | 3.2 |
| H25 | 0.781 | 2.533 | 3.556 | 0.761 | 2.530 | 3.569 | -47.1 | 148.4 | 85.9 | 0.8 |
| H26 | 1.208 | 0.849 | 4.089 | 1.230 | 0.885 | 4.059 | -56.7 | 89.4 | -71.9 | 2.1 |

Sum of the work: 192.3 kJ/mol. Energy above the relaxed shape: 200.4 kJ/mol

# O=P(O)(O)O[C@H]1CCC[C@H]1S

| atom | x (Å) | y (Å) | z (Å) | x0 (Å) | y0 (Å) | z0 (Å) | Fx (kJ/mol/Å) | Fy (kJ/mol/Å) | Fz (kJ/mol/Å) | work (kJ/mol) |
| --- | --- | --- | --- | --- | --- | --- | --- | --- | --- | --- |
| O1 | 0.844 | 1.039 | 2.661 | 0.844 | 1.039 | 2.661 | 269.8 | 70.8 | -537.5 | 0.0 |
| P2 | 1.707 | 1.272 | 0.986 | 1.507 | 1.218 | 1.373 | -1138.9 | -51.2 | 1370.2 | 380.4 |
| O3 | 2.023 | 2.680 | 1.087 | 2.023 | 2.680 | 1.087 | 273.1 | 517.9 | -237.0 | 0.0 |
| O4 | 2.830 | 0.421 | 1.094 | 2.830 | 0.421 | 1.094 | 718.9 | -401.8 | -182.7 | 0.0 |
| O5 | 0.581 | 0.880 | 0.133 | 0.581 | 0.880 | 0.133 | -118.2 | -42.0 | -464.0 | 0.0 |
| C6 | -0.687 | 0.233 | 0.322 | -0.687 | 0.233 | 0.322 | -62.1 | -31.6 | 23.5 | 0.0 |
| C7 | -1.578 | 0.626 | -0.844 | -1.578 | 0.626 | -0.844 | 20.3 | -0.8 | -7.5 | 0.0 |
| C8 | -1.094 | -0.242 | -2.024 | -1.094 | -0.242 | -2.024 | -0.6 | 2.5 | -2.4 | 0.0 |
| C9 | -0.317 | -1.420 | -1.390 | -0.317 | -1.420 | -1.390 | -5.2 | 1.7 | -0.4 | 0.0 |
| C10 | -0.553 | -1.276 | 0.117 | -0.553 | -1.276 | 0.117 | 28.4 | 10.0 | -3.4 | 0.0 |
| S11 | 0.742 | -2.125 | 1.055 | 0.742 | -2.125 | 1.055 | 8.1 | 0.7 | -7.4 | 0.0 |
| H12 | 1.679 | 3.287 | 1.747 | 1.679 | 3.287 | 1.747 | -31.7 | -77.2 | 20.1 | 0.0 |
| H13 | 2.617 | -0.519 | 0.991 | 2.617 | -0.519 | 0.991 | -10.1 | -38.1 | 13.7 | 0.0 |
| H14 | -1.078 | 0.497 | 1.302 | -1.078 | 0.497 | 1.302 | 44.5 | 18.2 | 10.7 | 0.0 |
| H15 | -2.608 | 0.384 | -0.585 | -2.608 | 0.384 | -0.585 | 2.1 | 0.1 | 6.1 | 0.0 |
| H16 | -1.521 | 1.694 | -1.040 | -1.521 | 1.694 | -1.040 | -3.3 | 1.5 | -0.7 | 0.0 |
| H17 | -0.440 | 0.331 | -2.678 | -0.440 | 0.331 | -2.678 | -1.5 | -1.0 | -1.5 | 0.0 |
| H18 | -1.932 | -0.589 | -2.623 | -1.932 | -0.589 | -2.623 | -0.6 | -0.4 | -2.8 | 0.0 |
| H19 | 0.749 | -1.326 | -1.598 | 0.749 | -1.326 | -1.598 | 0.4 | -2.6 | -1.0 | 0.0 |
| H20 | -0.642 | -2.391 | -1.754 | -0.642 | -2.391 | -1.754 | 0.8 | -2.5 | -1.8 | 0.0 |
| H21 | -1.511 | -1.720 | 0.386 | -1.511 | -1.720 | 0.386 | -1.3 | 6.9 | 2.9 | 0.0 |
| H22 | 0.386 | -1.684 | 2.270 | 0.386 | -1.684 | 2.270 | 7.4 | 19.0 | 2.8 | 0.0 |

Sum of the work: 380.4 kJ/mol. Energy above the relaxed shape: 504.7 kJ/mol

# COCC(CO)(OC)OC

| atom | x (Å) | y (Å) | z (Å) | x0 (Å) | y0 (Å) | z0 (Å) | Fx (kJ/mol/Å) | Fy (kJ/mol/Å) | Fz (kJ/mol/Å) | work (kJ/mol) |
| --- | --- | --- | --- | --- | --- | --- | --- | --- | --- | --- |
| C1 | 0.687 | -3.099 | -0.337 | 0.708 | -3.107 | -0.353 | 81.8 | 19.2 | -212.8 | 2.5 |
| O2 | 0.797 | -1.672 | -0.498 | 0.792 | -1.710 | -0.514 | 15.9 | -200.8 | -17.5 | 3.9 |
| C3 | -0.170 | -1.066 | 0.286 | -0.181 | -1.051 | 0.258 | -40.3 | 135.7 | -149.4 | 3.3 |
| C4 | -0.011 | 0.414 | 0.047 | -0.015 | 0.452 | 0.094 | 51.3 | 208.2 | 182.8 | 8.1 |
| C5 | 1.343 | 0.935 | 0.639 | 1.326 | 0.923 | 0.638 | -113.5 | -121.7 | -19.0 | 1.7 |
| O6 | 1.335 | 0.731 | 2.039 | 1.342 | 0.708 | 2.039 | 86.3 | 2.6 | 37.6 | 0.3 |
| O7 | -1.118 | 0.973 | 0.789 | -1.120 | 0.974 | 0.783 | 37.1 | -69.0 | -74.8 | 0.2 |
| C8 | -1.099 | 2.375 | 0.935 | -1.110 | 2.381 | 0.954 | -154.9 | -5.5 | 9.2 | 0.9 |
| O9 | 0.016 | 0.879 | -1.268 | 0.015 | 0.877 | -1.243 | -9.4 | -32.2 | 55.0 | 0.7 |
| C10 | -1.075 | 0.411 | -2.039 | -1.047 | 0.395 | -2.048 | 131.8 | -116.3 | -47.7 | 3.0 |
| H11 | -0.286 | -3.499 | -0.658 | -0.258 | -3.486 | -0.699 | 15.9 | 32.1 | -3.9 | 0.5 |
| H12 | 0.866 | -3.392 | 0.646 | 0.840 | -3.392 | 0.695 | 8.1 | -22.9 | 186.9 | 4.5 |
| H13 | 1.500 | -3.591 | -0.921 | 1.500 | -3.551 | -0.950 | -70.7 | 58.7 | 11.2 | 1.0 |
| H14 | -1.181 | -1.294 | -0.034 | -1.192 | -1.339 | -0.050 | -29.1 | -51.1 | 3.3 | 1.3 |
| H15 | -0.051 | -1.246 | 1.319 | -0.069 | -1.284 | 1.320 | 11.2 | -28.5 | 117.1 | 0.5 |
| H16 | 2.100 | 0.346 | 0.147 | 2.099 | 0.347 | 0.129 | 44.0 | -6.5 | -14.1 | 0.1 |
| H17 | 1.446 | 1.967 | 0.406 | 1.453 | 1.978 | 0.390 | 11.5 | 88.4 | -34.3 | 0.8 |
| H18 | 2.250 | 0.856 | 2.360 | 2.242 | 0.816 | 2.346 | -87.5 | -13.2 | -28.4 | 0.8 |
| H19 | -0.908 | 2.887 | -0.003 | -0.916 | 2.891 | 0.009 | 7.3 | 5.5 | -8.2 | -0.1 |
| H20 | -0.416 | 2.654 | 1.696 | -0.369 | 2.678 | 1.697 | 88.3 | 37.9 | 55.8 | 2.6 |
| H21 | -2.110 | 2.654 | 1.315 | -2.100 | 2.651 | 1.310 | 63.5 | -17.8 | -45.3 | 0.5 |
| H22 | -1.997 | 0.563 | -1.531 | -2.011 | 0.553 | -1.563 | -79.3 | 10.0 | 29.4 | 0.0 |
| H23 | -0.892 | -0.666 | -2.267 | -0.916 | -0.664 | -2.272 | -43.6 | 63.5 | 9.4 | 0.6 |
| H24 | -1.013 | 0.963 | -2.956 | -1.013 | 0.962 | -2.973 | -25.7 | 23.8 | -42.3 | 0.3 |

Sum of the work: 38.0 kJ/mol. Energy above the relaxed shape: 38.0 kJ/mol

# Nc1ccc(CO/C=C/C2CC2)cc1

| atom | x (Å) | y (Å) | z (Å) | x0 (Å) | y0 (Å) | z0 (Å) | Fx (kJ/mol/Å) | Fy (kJ/mol/Å) | Fz (kJ/mol/Å) | work (kJ/mol) |
| --- | --- | --- | --- | --- | --- | --- | --- | --- | --- | --- |
| N1 | -2.872 | -3.359 | 0.950 | -2.895 | -3.206 | 0.891 | -792.6 | 629.9 | -343.7 | 67.4 |
| C2 | -2.159 | -2.229 | 1.075 | -2.134 | -2.052 | 1.095 | 235.5 | 778.3 | 101.2 | 72.8 |
| C3 | -2.589 | -0.857 | 0.620 | -2.595 | -0.809 | 0.653 | -220.1 | -341.3 | -176.0 | -10.4 |
| C4 | -1.932 | 0.357 | 0.670 | -1.868 | 0.344 | 0.908 | 103.0 | -15.1 | 344.5 | 44.4 |
| C5 | -0.962 | 0.231 | 1.649 | -0.663 | 0.292 | 1.605 | 651.8 | 230.5 | 36.7 | 103.7 |
| C6 | 0.235 | 1.680 | 1.885 | 0.109 | 1.550 | 1.901 | -52.9 | -768.1 | 97.9 | 54.0 |
| O7 | 0.235 | 2.460 | 0.919 | 0.115 | 2.475 | 0.823 | -11.3 | 401.4 | -840.4 | 44.0 |
| C8 | 0.863 | 2.018 | -0.351 | 0.877 | 2.155 | -0.256 | -995.2 | 1634.1 | 157.8 | 112.5 |
| C9 | 1.567 | 1.118 | -0.511 | 1.614 | 1.059 | -0.449 | 1020.9 | -940.7 | -526.5 | 35.4 |
| C10 | 2.458 | 0.640 | -1.695 | 2.394 | 0.832 | -1.690 | 293.9 | 968.5 | 837.3 | 85.7 |
| C11 | 1.789 | 0.032 | -2.528 | 1.844 | -0.085 | -2.752 | -603.1 | -1349.1 | -1393.5 | 218.4 |
| C12 | 1.878 | 1.328 | -3.136 | 1.946 | 1.394 | -3.009 | 702.5 | -196.5 | -78.1 | 12.4 |
| C13 | -0.302 | -0.991 | 2.111 | -0.206 | -0.947 | 2.040 | 71.3 | 643.8 | 130.3 | 13.0 |
| C14 | -0.940 | -2.070 | 1.872 | -0.929 | -2.108 | 1.796 | -502.9 | -382.3 | -326.0 | 16.9 |
| H15 | -3.501 | -3.223 | -0.022 | -3.505 | -3.161 | 0.092 | 205.2 | -98.9 | 343.0 | 16.1 |
| H16 | -2.340 | -4.057 | 0.902 | -2.361 | -4.059 | 0.893 | 481.3 | -719.3 | -61.8 | -4.1 |
| H17 | -3.521 | -0.782 | 0.063 | -3.530 | -0.750 | 0.110 | -22.8 | -63.1 | -9.2 | -1.1 |
| H18 | -2.272 | 1.406 | 0.485 | -2.232 | 1.298 | 0.550 | -3.5 | -132.6 | -60.3 | 5.1 |
| H19 | 1.252 | 1.390 | 2.070 | 1.136 | 1.306 | 2.189 | 38.7 | -120.5 | 99.9 | 8.8 |
| H20 | -0.264 | 2.087 | 2.618 | -0.353 | 2.098 | 2.720 | -180.5 | 221.5 | 422.1 | 30.8 |
| H21 | 0.679 | 2.970 | -1.095 | 0.822 | 2.940 | -0.997 | 42.9 | -262.4 | 179.1 | 15.8 |
| H22 | 1.678 | 0.465 | 0.192 | 1.646 | 0.275 | 0.296 | 47.3 | -374.3 | 433.6 | 57.3 |
| H23 | 3.517 | 0.648 | -1.645 | 3.467 | 0.773 | -1.554 | 50.9 | -12.6 | 58.3 | 0.6 |
| H24 | 0.774 | -0.588 | -2.640 | 0.857 | -0.487 | -2.577 | 211.6 | 149.5 | 138.0 | 20.7 |
| H25 | 2.627 | -0.855 | -3.272 | 2.528 | -0.742 | -3.266 | -232.0 | 208.8 | 183.0 | 23.8 |
| H26 | 1.132 | 1.928 | -3.061 | 1.024 | 1.955 | -3.034 | -425.9 | 365.7 | 69.7 | 28.9 |
| H27 | 2.729 | 1.613 | -3.879 | 2.707 | 1.737 | -3.693 | -178.3 | -78.6 | 146.9 | 10.7 |
| H28 | 0.576 | -0.977 | 2.835 | 0.737 | -1.014 | 2.571 | -114.8 | 21.1 | -127.7 | 7.2 |
| H29 | -0.570 | -2.936 | 2.161 | -0.555 | -3.062 | 2.144 | 179.2 | -397.8 | 163.5 | 25.0 |

Sum of the work: 1115.9 kJ/mol. Energy above the relaxed shape: 1135.1 kJ/mol

# C[S@](=O)[C@H]1CC[C@H]1S

| atom | x (Å) | y (Å) | z (Å) | x0 (Å) | y0 (Å) | z0 (Å) | Fx (kJ/mol/Å) | Fy (kJ/mol/Å) | Fz (kJ/mol/Å) | work (kJ/mol) |
| --- | --- | --- | --- | --- | --- | --- | --- | --- | --- | --- |
| C1 | -0.738 | 2.386 | 0.673 | -0.734 | 2.301 | 0.699 | -46.7 | -204.7 | 137.9 | 10.4 |
| S2 | 0.519 | 1.028 | 0.990 | 0.498 | 1.029 | 0.981 | -193.9 | 57.8 | -63.0 | 2.3 |
| O3 | 1.828 | 1.663 | 0.952 | 1.824 | 1.689 | 0.893 | 122.8 | 46.5 | -0.3 | 0.4 |
| C4 | 0.253 | 0.206 | -0.623 | 0.254 | 0.161 | -0.590 | 127.5 | -160.5 | 252.6 | 7.8 |
| C5 | 1.380 | -0.880 | -0.713 | 1.371 | -0.890 | -0.760 | -47.3 | 47.9 | -464.8 | 10.9 |
| C6 | 0.515 | -1.936 | -0.201 | 0.418 | -1.961 | -0.187 | -279.5 | -23.3 | 172.8 | 15.1 |
| C7 | -0.696 | -0.966 | -0.498 | -0.754 | -1.019 | -0.514 | -184.1 | -198.9 | -205.3 | 12.3 |
| S8 | -2.200 | -1.018 | 0.558 | -2.228 | -0.998 | 0.523 | -74.0 | -17.2 | -268.6 | 5.6 |
| H9 | -0.441 | 2.909 | -0.198 | -0.427 | 2.871 | -0.176 | 33.4 | 56.0 | -73.8 | -1.6 |
| H10 | -0.699 | 2.987 | 1.591 | -0.746 | 2.938 | 1.579 | -22.5 | -3.5 | -46.4 | 0.9 |
| H11 | -1.721 | 1.848 | 0.536 | -1.706 | 1.832 | 0.552 | 88.7 | 75.1 | 21.8 | 0.2 |
| H12 | 0.079 | 0.868 | -1.396 | 0.121 | 0.907 | -1.373 | -4.4 | 144.4 | -141.2 | 1.1 |
| H13 | 2.309 | -0.765 | -0.313 | 2.298 | -0.688 | -0.229 | 228.7 | 83.0 | 138.1 | 7.7 |
| H14 | 1.572 | -1.059 | -1.835 | 1.587 | -1.052 | -1.815 | -25.6 | 26.8 | 140.4 | 1.3 |
| H15 | 0.571 | -2.092 | 0.877 | 0.541 | -2.070 | 0.890 | 18.4 | 35.1 | 15.0 | 0.2 |
| H16 | 0.422 | -2.930 | -0.577 | 0.404 | -2.945 | -0.649 | 28.5 | -44.6 | -84.8 | 3.1 |
| H17 | -1.148 | -1.202 | -1.584 | -1.131 | -1.213 | -1.518 | 100.7 | 45.5 | 221.7 | 7.9 |
| H18 | -1.581 | -0.854 | 1.634 | -1.589 | -0.893 | 1.695 | 129.3 | 34.4 | 247.8 | 6.4 |

Sum of the work: 92.0 kJ/mol. Energy above the relaxed shape: 93.2 kJ/mol